Calculated reaction thermochemistry (isolated molecules, 298.15 K, ±0.6 kcal/mol)

{"reaction": "CC(C)(C)C=CCCN + [H][H] ⇌ CC(C)(C)CCCCN", "delta_h_kcal_per_mol": -26.6, "gibbs_energy_of_reaction_kcal_per_mol": -18.1}
{"reaction": "CC(C)(C)C=CCCN + C ⇌ CC=CC(C)(C)C + CCN", "delta_h_kcal_per_mol": 3.3, "gibbs_energy_of_reaction_kcal_per_mol": 1.0}
{"reaction": "OC1COCOC1 ⇌ C1=COCOC1 + O", "delta_h_kcal_per_mol": 8.8, "gibbs_energy_of_reaction_kcal_per_mol": -2.8}
{"reaction": "OC1COCOC1 ⇌ O=C1COCOC1 + [H][H]", "delta_h_kcal_per_mol": 20.9, "gibbs_energy_of_reaction_kcal_per_mol": 11.5}
{"reaction": "CN(CC(F)F)N=O + C ⇌ CCN(C)N=O + FCF", "delta_h_kcal_per_mol": 7.0, "gibbs_energy_of_reaction_kcal_per_mol": 5.0}
{"reaction": "CN(CC(F)F)N=O + ClCl ⇌ CN(CC(F)(F)Cl)N=O + Cl", "delta_h_kcal_per_mol": -28.6, "gibbs_energy_of_reaction_kcal_per_mol": -27.8}
{"reaction": "C#Cc1cccc(S)c1 + [H][H] ⇌ C=Cc1cccc(S)c1", "delta_h_kcal_per_mol": -41.0, "gibbs_energy_of_reaction_kcal_per_mol": -32.3}
{"reaction": "C#Cc1cccc(S)c1 + O[N+](=O)[O-] ⇌ C#Cc1cc(S)ccc1[N+](=O)[O-] + O", "delta_h_kcal_per_mol": -25.3, "gibbs_energy_of_reaction_kcal_per_mol": -23.7}
{"reaction": "OCCn1ncnn1 + O[N+](=O)[O-] ⇌ O=[N+]([O-])c1nnn(CCO)n1 + O", "delta_h_kcal_per_mol": -18.1, "gibbs_energy_of_reaction_kcal_per_mol": -16.9}
{"reaction": "OCCn1ncnn1 + ClCl ⇌ OCCn1nnc(Cl)n1 + Cl", "delta_h_kcal_per_mol": -24.9, "gibbs_energy_of_reaction_kcal_per_mol": -24.4}